# Geometry, computed (isolated molecules, Å, at the energy minimum)

21
C8H9NO3
H -2.2279 2.3316 3.1362
H -3.5628 1.2645 1.3363
H 1.7789 -1.0894 0.2334
C 1.4471 -0.6077 -0.6883
C 1.7573 -1.5291 -1.8534
H 1.3606 0.8229 1.3620
O 0.4357 -1.4166 -3.6779
H 2.8428 -1.5856 -1.9754
O 1.2148 -2.7879 -1.7161
C -1.8623 0.4450 0.3419
H 0.2338 2.0935 3.1273
N 1.2855 -0.8064 -3.0827
C -2.4864 1.1683 1.3438
H 1.9763 0.3400 -0.8190
H -2.4260 -0.0247 -0.4510
C -0.3593 1.6328 2.3498
C -1.7383 1.7673 2.3564
O 0.0519 -0.4122 -0.6840
C 0.2851 0.9084 1.3468
H 0.4671 -2.8295 -2.3303
C -0.4738 0.3147 0.3441

Structure: O=N[C@H](O)COc1ccccc1